Calculated electron affinities of radicals (isolated molecules, 298.15 K, ±2 kJ/mol)

radical,anion,electron affinity (kJ/mol)
[CH2]C(=O)ON=CC(C)C,[CH2-]C(=O)ON=CC(C)C,182